Proton affinities, computed (gas phase, 298.15 K, machine-learned potential, ±2 kJ/mol):

FC(F)c1ccccc1OC(F)(F)F

ion formed: atom, proton affinity (kJ/mol)
- FC(F)c1ccccc1[OH+]C(F)(F)F: O, 709

FC(F)c1ccnc(C(Cl)OCc2nnncc2OC(F)(F)F)n1

- FC(F)c1cc[nH+]c(C(Cl)OCc2nnncc2OC(F)(F)F)n1: N, 937
- FC(F)c1ccnc(C(Cl)OCc2nnncc2OC(F)(F)F)[nH+]1: N, 934
- FC(F)c1ccnc(C(Cl)OCc2[nH+]nncc2OC(F)(F)F)n1: N, 911
- FC(F)c1ccnc(C(Cl)OCc2n[nH+]ncc2OC(F)(F)F)n1: N, 897
- FC(F)c1ccnc(C(Cl)OCc2nn[nH+]cc2OC(F)(F)F)n1: N, 877

FC(F)c1ccnnn1

- FC(F)c1ccn[nH+]n1: N, 851
- FC(F)c1cc[nH+]nn1: N, 837
- FC(F)c1ccnn[nH+]1: N, 834

FC(F)c1ccsn1

- FC(F)c1ccs[nH+]1: N, 849

FC(F)c1cn[nH]c1

- FC(F)c1c[nH][nH+]c1: N, 863

FC(F)c1cnccn1

- FC(F)c1c[nH+]ccn1: N, 855
- FC(F)c1cncc[nH+]1: N, 852

FC(F)c1cncnn1

- FC(F)c1cnc[nH+]n1: N, 842
- FC(F)c1cncn[nH+]1: N, 830
- FC(F)c1c[nH+]cnn1: N, 804